Bond dissociation enthalpy by substituent (computed, gas phase, 298.15 K, from a machine-learned potential, ±2 kJ/mol)

| substituent | molecule | product | bond dissociation enthalpy (kJ/mol) |
| --- | --- | --- | --- |
| cyclopropyl | CC(C)COC(=O)NCC1CC1 | [CH2]C(C)C + [O]C(=O)NCC1CC1 | 375.8 |
| isopropyl | CC(C)CNC(=O)OCC(C)C | CC(C)CNC([O])=O + [CH2]C(C)C | 376.1 |
| vinyl | C=CCNC(=O)OCC(C)C | C=CCNC([O])=O + [CH2]C(C)C | 376.8 |
| amino | CC(C)COC(=O)NCN | [CH2]C(C)C + NCNC([O])=O | 379.5 |
| hydroxy | CC(C)COC(=O)NCO | [CH2]C(C)C + [O]C(=O)NCO | 383.8 |